Geometry (computed, gas phase, Å, at the energy minimum)

**CN(C)[C@H](S)c1ccccc1, C9H13NS**

Rotational constants (GHz): 1.694, 0.668, 0.528

24
C9H13NS
H -1.9412 1.6766 3.6947
N 0.0482 -0.8447 -1.4786
H 1.4808 -2.2823 -0.8482
H 0.3581 2.4962 3.2710
H 0.1710 -1.9357 0.3032
S 2.4319 0.4527 -0.8424
C -0.0862 0.7080 0.4199
H 1.4328 -1.1095 -3.0721
H -3.0558 0.2481 2.0033
H 1.5323 1.8782 1.2005
H 0.3538 1.1692 -1.6130
H 0.0205 -0.0905 -3.4245
C 0.5291 1.5176 1.3740
H -1.8746 -0.3532 -0.0807
H 2.5847 -0.2933 0.2580
H -0.1592 -2.8852 -1.1493
C -1.4270 1.4101 2.7822
C -2.0506 0.6077 1.8332
H -0.1703 -1.8415 -3.2882
C 0.5767 0.3667 -0.9063
C 0.4128 -2.0485 -0.7519
C -0.1369 1.8667 2.5449
C 0.3586 -0.9773 -2.8900
C -1.3892 0.2642 0.6603

**CN(C)[C@H](c1ccccc1)[S@](C)=O, C10H15NOS**

Rotational constants (GHz): 1.005, 0.589, 0.473

28
C10H15NOS
H -1.3103 0.6402 -3.1953
H -0.4343 1.4319 -1.8820
C -1.2267 0.7261 -2.1141
C 2.4043 2.1678 1.0462
H -2.9221 -1.2997 -1.4705
H 1.7967 -0.4444 -1.0416
H 0.0222 -2.6784 2.7680
N -0.9152 -0.5871 -1.5626
C 2.6415 1.1841 0.0902
H -2.0837 -1.4829 -3.0242
C 1.6230 0.3251 -0.3044
C 0.3525 0.4454 0.2631
H 0.9472 3.0574 2.3498
O 0.9629 -2.6297 0.0106
H 3.6245 1.0845 -0.3483
C -1.9554 -1.5302 -1.9452
C 0.1201 1.4305 1.2215
H -2.1759 1.1238 -1.7224
C -0.1500 -1.7496 2.2301
H 3.1997 2.8349 1.3469
C 1.1402 2.2917 1.6117
H -0.8662 1.5282 1.6582
H -1.6767 -0.2421 0.3961
H 0.7131 -1.0936 2.3165
H -1.6749 -2.5470 -1.6845
C -0.7366 -0.5045 -0.1257
H -1.0523 -1.2656 2.6011
S -0.3674 -2.2167 0.5108

**CN(C)[C@H](c1ccccc1)[Si](C)(C)C, C12H21NSi**

Rotational constants (GHz): 0.843, 0.487, 0.391

35
C12H21NSi
C -2.4342 -0.6667 2.4880
C 1.1973 -2.0673 1.0628
H 2.3040 0.9431 1.0920
H 0.0034 1.9872 1.1078
H -2.2419 0.9467 -2.3005
C 0.3774 1.0912 -2.6484
H 2.8704 -2.3533 -1.5619
Si 1.3668 -0.8407 -0.3362
H -0.9507 -0.8088 -1.1910
H -2.5116 0.5360 4.2667
C -1.6955 1.6597 -1.6628
H 0.2935 2.0296 -3.1944
C -0.6701 1.2398 1.5050
H 1.2135 -2.5509 -2.1184
C -0.3556 -0.0514 -0.6423
H -0.0223 0.2868 -3.2869
C -1.8953 -0.8028 1.2130
C -1.2125 1.3815 2.7768
H -3.1251 -1.4099 2.8614
H -1.6625 2.6222 -2.1713
C -2.0922 0.4257 3.2767
H 2.1797 -1.1961 -2.6972
H 2.6792 1.2664 -0.5980
N -0.3371 1.2094 -1.3914
C 1.9604 -1.8105 -1.8259
H 2.1511 -2.5762 1.2178
C -1.0011 0.1407 0.7085
H -2.2449 1.7776 -0.7323
H -2.1707 -1.6524 0.6004
H 3.5852 0.0370 0.2895
H 0.9125 -1.5815 1.9959
H -0.9486 2.2397 3.3795
C 2.5967 0.4782 0.1499
H 0.4475 -2.8288 0.8419
H 1.4335 0.8987 -2.4746